Calculated torsional energies (gas phase, the rest relaxed at each angle, atoms numbered as in the SMILES, hydrogens last, ±0.4 kJ/mol):

**[SiH3][C@@H]1C[C@@H]1/C=C/Br**

C3-C4-C5-C6 angle (degrees)  relative energy (kJ/mol)
0                            4.5
60                           8.4
120                          4.2
180                          4.1
240                          6.6
300                          15.9

**C[C@@H]([SiH3])CN**

C1-C2-C4-N5 angle (degrees)  relative energy (kJ/mol)
0                            24.2
60                           2.2
120                          15.4
180                          4.0
240                          13.9
300                          1.8